**Effects of one substituent, computed (gas phase, 298.15 K, machine-learned potential, ±2 kJ/mol)**

**Bond dissociation enthalpy**

{"substituent": "carboxy", "molecule": "O=C(O)C(c1ccccc1)c1ccc(F)cc1", "product": "O=C(O)[CH]c1ccc(F)cc1 + [c]1ccccc1", "bond_dissociation_enthalpy_kj_per_mol": 351.6}
{"substituent": "methoxycarbonyl", "molecule": "COC(=O)C(c1ccccc1)c1ccc(F)cc1", "product": "COC(=O)[CH]c1ccc(F)cc1 + [c]1ccccc1", "bond_dissociation_enthalpy_kj_per_mol": 353.9}
{"substituent": "acetoxy", "molecule": "CC(=O)OC(c1ccccc1)c1ccc(F)cc1", "product": "CC(=O)O[CH]c1ccc(F)cc1 + [c]1ccccc1", "bond_dissociation_enthalpy_kj_per_mol": 375.4}
{"substituent": "H", "molecule": "Fc1ccc(Cc2ccccc2)cc1", "product": "[CH2]c1ccc(F)cc1 + [c]1ccccc1", "bond_dissociation_enthalpy_kj_per_mol": 379.0}
{"substituent": "fluoromethyl", "molecule": "FCC(c1ccccc1)c1ccc(F)cc1", "product": "FC[CH]c1ccc(F)cc1 + [c]1ccccc1", "bond_dissociation_enthalpy_kj_per_mol": 379.6}
{"substituent": "methylsulfonyl", "molecule": "CS(=O)(=O)C(c1ccccc1)c1ccc(F)cc1", "product": "CS(=O)(=O)[CH]c1ccc(F)cc1 + [c]1ccccc1", "bond_dissociation_enthalpy_kj_per_mol": 385.2}

**Deprotonation enthalpy**

{"substituent": "nitro", "molecule": "N#Cc1ccc([N+](=O)[O-])[nH]1", "product": "N#Cc1ccc([N+](=O)[O-])[n-]1", "deprotonation_enthalpy_kj_per_mol": 1332.7}
{"substituent": "cyano", "molecule": "N#Cc1ccc(C#N)[nH]1", "product": "N#Cc1ccc(C#N)[n-]1", "deprotonation_enthalpy_kj_per_mol": 1340.0}
{"substituent": "trifluoromethyl", "molecule": "N#Cc1ccc(C(F)(F)F)[nH]1", "product": "N#Cc1ccc(C(F)(F)F)[n-]1", "deprotonation_enthalpy_kj_per_mol": 1356.3}
{"substituent": "fluoro", "molecule": "N#Cc1ccc(F)[nH]1", "product": "N#Cc1ccc(F)[n-]1", "deprotonation_enthalpy_kj_per_mol": 1372.9}
{"substituent": "chloro", "molecule": "N#Cc1ccc(Cl)[nH]1", "product": "N#Cc1ccc(Cl)[n-]1", "deprotonation_enthalpy_kj_per_mol": 1373.3}
{"substituent": "acetoxy", "molecule": "CC(=O)Oc1ccc(C#N)[nH]1", "product": "CC(=O)Oc1ccc(C#N)[n-]1", "deprotonation_enthalpy_kj_per_mol": 1374.4}
{"substituent": "acetyl", "molecule": "CC(=O)c1ccc(C#N)[nH]1", "product": "CC(=O)c1ccc(C#N)[n-]1", "deprotonation_enthalpy_kj_per_mol": 1374.7}
{"substituent": "carboxy", "molecule": "N#Cc1ccc(C(=O)O)[nH]1", "product": "N#Cc1ccc(C(=O)O)[n-]1", "deprotonation_enthalpy_kj_per_mol": 1378.3}
{"substituent": "methoxycarbonyl", "molecule": "COC(=O)c1ccc(C#N)[nH]1", "product": "COC(=O)c1ccc(C#N)[n-]1", "deprotonation_enthalpy_kj_per_mol": 1386.3}
{"substituent": "ethynyl", "molecule": "C#Cc1ccc(C#N)[nH]1", "product": "C#Cc1ccc(C#N)[n-]1", "deprotonation_enthalpy_kj_per_mol": 1388.3}
{"substituent": "phenyl", "molecule": "N#Cc1ccc(-c2ccccc2)[nH]1", "product": "N#Cc1ccc(-c2ccccc2)[n-]1", "deprotonation_enthalpy_kj_per_mol": 1388.3}
{"substituent": "hydroxymethyl", "molecule": "N#Cc1ccc(CO)[nH]1", "product": "N#Cc1ccc(CO)[n-]1", "deprotonation_enthalpy_kj_per_mol": 1389.4}
{"substituent": "hydroxy", "molecule": "N#Cc1ccc(O)[nH]1", "product": "N#Cc1ccc(O)[n-]1", "deprotonation_enthalpy_kj_per_mol": 1391.3}
{"substituent": "methylthio", "molecule": "CSc1ccc(C#N)[nH]1", "product": "CSc1ccc(C#N)[n-]1", "deprotonation_enthalpy_kj_per_mol": 1397.3}
{"substituent": "methoxy", "molecule": "COc1ccc(C#N)[nH]1", "product": "COc1ccc(C#N)[n-]1", "deprotonation_enthalpy_kj_per_mol": 1401.6}
{"substituent": "benzyl", "molecule": "N#Cc1ccc(Cc2ccccc2)[nH]1", "product": "N#Cc1ccc(Cc2ccccc2)[n-]1", "deprotonation_enthalpy_kj_per_mol": 1407.0}
{"substituent": "dimethylamino", "molecule": "CN(C)c1ccc(C#N)[nH]1", "product": "CN(C)c1ccc(C#N)[n-]1", "deprotonation_enthalpy_kj_per_mol": 1410.2}
{"substituent": "cyclopropyl", "molecule": "N#Cc1ccc(C2CC2)[nH]1", "product": "N#Cc1ccc(C2CC2)[n-]1", "deprotonation_enthalpy_kj_per_mol": 1411.2}
{"substituent": "aminomethyl", "molecule": "N#Cc1ccc(CN)[nH]1", "product": "N#Cc1ccc(CN)[n-]1", "deprotonation_enthalpy_kj_per_mol": 1411.2}
{"substituent": "amino", "molecule": "N#Cc1ccc(N)[nH]1", "product": "N#Cc1ccc(N)[n-]1", "deprotonation_enthalpy_kj_per_mol": 1412.3}

{"substituent": "formyl", "molecule": "O=CCC(=O)C(=O)CCCO", "product": "O=C[CH-]C(=O)C(=O)CCCO", "deprotonation_enthalpy_kj_per_mol": 1360.9}
{"substituent": "propynyl", "molecule": "CC#CCC(=O)C(=O)CCCO", "product": "CC#C[CH-]C(=O)C(=O)CCCO", "deprotonation_enthalpy_kj_per_mol": 1384.4}
{"substituent": "carbamoyl", "molecule": "NC(=O)CC(=O)C(=O)CCCO", "product": "NC(=O)[CH-]C(=O)C(=O)CCCO", "deprotonation_enthalpy_kj_per_mol": 1385.3}
{"substituent": "phenyl", "molecule": "O=C(CCCO)C(=O)Cc1ccccc1", "product": "O=C([CH-]c1ccccc1)C(=O)CCCO", "deprotonation_enthalpy_kj_per_mol": 1414.1}
{"substituent": "2-furyl", "molecule": "O=C(CCCO)C(=O)Cc1ccco1", "product": "O=C([CH-]c1ccco1)C(=O)CCCO", "deprotonation_enthalpy_kj_per_mol": 1425.6}
{"substituent": "methyl", "molecule": "CCC(=O)C(=O)CCCO", "product": "C[CH-]C(=O)C(=O)CCCO", "deprotonation_enthalpy_kj_per_mol": 1458.1}
{"substituent": "H", "molecule": "CC(=O)C(=O)CCCO", "product": "[CH2-]C(=O)C(=O)CCCO", "deprotonation_enthalpy_kj_per_mol": 1464.5}